Proton affinities of CC(CS(C)(=O)=O)OC(=O)Cc1ccc(F)cc1, calculated (isolated molecules, 298.15 K, ±0.03 eV)

ion formed: atom; proton affinity (eV)
CC(CS(C)(=O)=O)OC(=[OH+])Cc1ccc(F)cc1: O; 9.080